# Reaction energies, calculated (isolated molecules, 298.15 K, machine-learned potential, ±0.6 kcal/mol)

reaction,reaction enthalpy (kcal/mol),Gibbs energy of reaction (kcal/mol)
CC(=O)OCOCBr + water (O) = acetic acid (CC(=O)O) + OCOCBr,0.1,-1.4
CC(=O)OCOCBr + chlorine (ClCl) = CC(=O)OCOC(Cl)Br + hydrogen chloride (Cl),-25.9,-25.3
CC(=O)OCOCBr + chlorine (ClCl) = CC(=O)OC(Cl)OCBr + hydrogen chloride (Cl),-29.2,-28.5
CC(=O)OCOCBr + ammonia (N) = CC(=O)OCOCN + hydrogen bromide (Br),0.4,0.5
CC(=O)OCOCBr + hydrogen chloride (Cl) = CC(=O)OCOCCl + hydrogen bromide (Br),1.5,1.4
CC(=O)OCOCBr + methane (C) = ethane (CC) + O=COCOCBr,10.6,10.3